**Conformers, calculated (isolated molecules, atoms numbered as in the SMILES, hydrogens last, ±0.1 kcal/mol)**

**C1CCC(CC[C@H]2C[C@H]3CCNC[C@@H]23)CC1**

| conformer | shape | energy above the lowest (kcal/mol) |
| --- | --- | --- |
| 1 | C3-C4-C5-C6 -172°; C4-C5-C6-C7 175°; C5-C6-C7-C8 177° | 0.00 |
| 2 | C3-C4-C5-C6 63°; C4-C5-C6-C7 174°; C5-C6-C7-C8 -176° | 1.19 |
| 3 | C3-C4-C5-C6 174°; C4-C5-C6-C7 -174°; C5-C6-C7-C8 68° | 1.35 |
| 4 | C3-C4-C5-C6 -57°; C4-C5-C6-C7 -53°; C5-C6-C7-C8 -175° | 2.61 |
| 5 | C3-C4-C5-C6 -175°; C4-C5-C6-C7 172°; C5-C6-C7-C8 -177° | 2.80 |

**C1CCC(CC[C@H]2C[C@@H]3CCNC[C@H]32)CC1**

| conformer | shape | energy above the lowest (kcal/mol) |
| --- | --- | --- |
| 1 | C3-C4-C5-C6 -174°; C4-C5-C6-C7 173°; C5-C6-C7-C8 180° | 0.00 |
| 2 | C3-C4-C5-C6 -179°; C4-C5-C6-C7 58°; C5-C6-C7-C8 71° | 0.41 |
| 3 | C3-C4-C5-C6 -64°; C4-C5-C6-C7 -64°; C5-C6-C7-C8 88° | 0.98 |
| 4 | C3-C4-C5-C6 -179°; C4-C5-C6-C7 177°; C5-C6-C7-C8 -176° | 1.92 |
| 5 | C3-C4-C5-C6 -94°; C4-C5-C6-C7 59°; C5-C6-C7-C8 70° | 2.00 |